# Computed bond dissociation enthalpies (isolated molecules, 298.15 K, ±0.5 kcal/mol)

## CN(C)C1CCCC1=O

bond: radicals formed, bond dissociation enthalpy (kcal/mol)
C-N: [CH3] + C[N]C1CCCC1=O, 75.2
C-N: C[N]C + O=C1[CH]CCC1, 69.2
C-H: [CH2]N(C)C1CCCC1=O + [H], 92.5
C-H: CN(C)[C]1CCCC1=O + [H], 74.4
C-H: CN(C)C1[CH]CCC1=O + [H], 98.5
C-H: CN(C)C1C[CH]CC1=O + [H], 98.5
C-H: CN(C)C1CC[CH]C1=O + [H], 91.4

## COCCN(C)C=O

C-O: [CH3] + CN(C=O)CC[O], 83.8
C-O: C[O] + [CH2]CN(C)C=O, 87.1
C-C: [CH2]OC + [CH2]N(C)C=O, 80.5
C-N: [CH2]COC + C[N]C=O, 94.9
C-N: COCC[N]C=O + [CH3], 93.9
C-N: C[N]CCOC + [CH]=O, 95.5
C-H: [CH2]OCCN(C)C=O + [H], 96.5
C-H: CO[CH]CN(C)C=O + [H], 95.7
C-H: COC[CH]N(C)C=O + [H], 93.8
C-H: [CH2]N(C=O)CCOC + [H], 94.1
C-H: COCCN(C)[C]=O + [H], 94.6